Isomers (calculated, isolated molecules, 298.15 K, ±0.2 kcal/mol):

**C4H7O5P**

isomer: relative enthalpy (kcal/mol)
- CC(=O)/C=C\OP(=O)(O)O: 0.0
- CC(=O)/C=C/OP(=O)(O)O: 2.5

**C10H18ClNOS2**

- CS[C@@H]1OCC[C@@]2(Cl)SCCCC[C@@]12N: 0.0
- CS[C@@H]1OCC[C@@]2(Cl)SCCCC[C@]12N: 1.2
- CS[C@@H]1OCC[C@]2(Cl)SCCCC[C@@]12N: 2.5
- CS[C@@H]1OCC[C@]2(Cl)SCCCC[C@]12N: 1.9